## Calculated enthalpies of isomers (gas phase, 298.15 K)

### C16H19NS2 (±0.013 eV)

isomer	relative enthalpy (eV)
C#C[C@]1(CCC[C@H]2CSc3ncccc32)CCCS1	0.012
C#C[C@]1(CCC[C@@H]2CSc3ncccc32)CCCS1	0.000

### C13H14BrClN5O2PS (±0.015 eV)

isomer	relative enthalpy (eV)
C[P@](CCl)c1nc2cnc(Br)cc2n1[C@H](Cc1nncs1)OCO	0.066
C[P@](CCl)c1nc2cnc(Br)cc2n1[C@@H](Cc1nncs1)OCO	0.000

### C9H20FN3O2S (±0.011 eV)

isomer	relative enthalpy (eV)
CC(C)(C)[C@]1(S(N)(=O)=O)CNCCN[C@H]1F	0.031
CC(C)(C)[C@]1(S(N)(=O)=O)CNCCN[C@@H]1F	0.000

### C13H13ClN2O2 (±0.03 eV)

isomer	relative enthalpy (eV)
N[C@H](C(=O)NCc1ccco1)c1ccc(Cl)cc1	0.021
Cc1cncc(OCc2cc(O)cc(Cl)c2C)n1	0.000

### C3H7NO3S2 (±0.018 eV)

isomer	relative enthalpy (eV)
COCSSC[N+](=O)[O-]	2.504
O=CCS(=O)(=O)NCS	0.000

### C12H18N6O3 (±0.04 eV)

isomer	relative enthalpy (eV)
Cc1nnn(C(=O)Oc2ncn[nH]2)c1O[C@H](C)C(C)(C)C	2.118
CC(=O)N[C@]1(Nc2cc[nH]n2)N[C@@H]2[C@H](/C=N/O)CC[C@@H]2O1	2.082
O=C(O[C@H]1CCC[C@@H](C(=O)NC2CCC2)N1)c1nn[nH]n1	1.940
O=C(Nc1cn[nH]n1)N[C@H]1CC[C@H]2NC[C@@H](C(=O)O)[C@@H]2C1	0.000

### C13H27N3O2S2 (±0.013 eV)

isomer	relative enthalpy (eV)
CN[C@H](SC)N(C)[C@@H]1CN[C@H]2C[C@@H](OC)[C@](O)(SC)[C@@H]21	0.235
CN[C@H](SC)N(C)[C@H]1CN[C@H]2C[C@@H](OC)[C@@](O)(SC)[C@H]12	0.051
CN[C@H](SC)N(C)[C@@H]1CN[C@H]2C[C@@H](OC)[C@@](O)(SC)[C@@H]21	0.035
CN[C@H](SC)N(C)[C@H]1CN[C@H]2C[C@@H](OC)[C@](O)(SC)[C@H]12	0.000

### C6H7F3O3 (±0.01 eV)

isomer	relative enthalpy (eV)
O=C(O)[C@H]1C[C@@H](C(F)(F)F)CO1	0.017
O=C(O)[C@H]1C[C@H](C(F)(F)F)CO1	0.000